Calculated bonds broken and formed (gas phase, 298.15 K, bond dissociation enthalpies in kcal/mol, ±0.5 kcal/mol)

NNc1cccc(Cl)c1 + chloromethane, CCl -> Cc1cc(Cl)cc(NN)c1 + hydrogen chloride, Cl; broken C-H in NNc1cccc(Cl)c1 112.7, C-Cl in chloromethane, CCl 83.6; formed C-C in Cc1cc(Cl)cc(NN)c1 103.5, H-Cl in hydrogen chloride, Cl 103.0; ΔH 196.3 - 206.5 = -10.2 kcal/mol